**Geometry, calculated (gas phase, Å, at the energy minimum)**

27
C9H17P
H -2.033 2.768 -1.904
H -0.706 3.373 -0.905
C -2.019 1.397 0.489
H 0.264 -2.368 2.121
H -0.358 2.441 -2.365
C 2.935 -2.059 1.064
H -1.718 2.231 1.122
C -1.075 1.248 -0.706
H 2.420 1.768 -0.342
C 1.553 1.181 -0.106
H 3.209 -3.110 0.977
H -0.874 -0.059 -2.431
H 3.766 -1.462 0.691
H -0.788 -2.490 0.697
H 0.967 0.046 1.741
H -2.024 0.490 1.093
C 0.286 0.944 -0.200
C 0.221 -2.662 1.070
C -1.541 0.081 -1.581
H -3.035 1.581 0.137
H -2.547 0.279 -1.954
H 2.773 -1.822 2.117
C -1.039 2.537 -1.520
C 1.062 -0.037 0.654
H 0.430 -3.729 0.995
H -1.563 -0.848 -1.011
P 1.434 -1.721 0.055
SMILES: CP(C)[C@H]1C=C1C(C)(C)C

15
C5H8ClP
H -2.110 1.406 0.267
C -0.059 -1.269 -1.422
H 0.641 1.377 2.940
C 1.726 -0.161 1.631
H 1.113 1.087 -0.099
H 0.391 -0.490 -2.041
H -2.593 0.366 -1.072
H -0.862 -1.744 -1.984
C 0.741 0.388 0.655
Cl 2.967 -1.283 1.818
P -0.724 -0.588 0.151
C 0.971 0.754 2.132
H -1.160 1.399 -1.233
H 0.694 -2.024 -1.201
C -1.736 0.781 -0.542
SMILES: CP(C)[C@H]1C=C1Cl

15
C5H8FP
F -0.252 -3.391 0.267
C 0.509 -2.323 0.292
C -1.821 0.523 -0.400
H -2.409 1.404 -0.146
H 0.706 1.840 -0.875
C 0.546 -0.915 -0.125
H -1.488 0.609 -1.436
H 2.579 -1.743 1.100
P -0.404 0.378 0.763
H 0.038 2.753 0.492
C 1.611 -1.774 0.644
C 0.561 1.840 0.207
H 0.752 -0.693 -1.176
H -2.463 -0.352 -0.304
H 1.534 1.843 0.696
SMILES: CP(C)[C@H]1C=C1F

27
C11H14NP
H 4.502 -1.743 -1.929
C -0.132 -1.254 0.218
H 0.440 -3.427 0.695
C -1.001 -0.213 0.695
C 0.911 -1.550 -0.833
H -1.790 -1.349 2.337
H 1.882 1.316 -1.559
C -2.678 1.847 1.614
C -1.871 2.038 0.491
C -2.641 0.611 2.271
H 3.458 0.860 -2.201
H 3.548 -3.032 -1.195
C 2.462 0.486 -1.962
N -3.551 2.845 2.039
H -0.421 1.174 -0.829
H -1.894 2.987 -0.028
H 1.990 0.132 -2.880
C 0.372 -2.450 0.258
H -3.807 2.793 3.010
H -3.283 3.777 1.774
H 0.568 -1.724 -1.857
C -1.814 -0.401 1.818
H -3.268 0.451 3.138
P 2.596 -0.851 -0.704
C 3.487 -2.088 -1.734
C -1.045 1.020 0.041
H 2.981 -2.257 -2.687
SMILES: CP(C)[C@H]1C=C1c1ccc(N)cc1

13
C4H5FO2S
H 0.854 -0.063 2.009
C 0.128 0.169 -0.793
H -0.618 -1.047 1.693
H -0.535 -1.431 -2.244
F 0.958 -2.104 -1.065
C 0.244 -1.050 -1.599
S -0.642 0.996 0.539
C -0.226 -0.053 1.888
H 1.641 0.792 -2.401
O -2.051 0.921 0.314
H -0.706 0.386 2.760
O 0.006 2.257 0.706
C 0.947 0.227 -1.808
SMILES: CS(=O)(=O)C1=C[C@H]1F

23
C10H9ClO2S
C 0.740 1.682 -1.451
H 0.200 0.209 3.511
S -2.146 1.399 -1.357
C 0.694 -0.201 2.643
H -2.459 -0.921 -1.506
Cl 2.014 -1.792 4.382
H -3.870 0.030 -2.050
C 0.729 0.206 -1.128
C -2.787 -0.067 -2.090
C 1.023 -0.280 0.248
C 1.635 -1.211 2.796
H -0.359 1.032 1.249
C 0.391 0.262 1.369
C 1.956 -1.300 0.427
H 1.031 -0.480 -1.915
H 2.997 -2.556 1.834
O -2.451 2.514 -2.196
H 1.344 2.568 -1.510
H 2.447 -1.731 -0.436
C 2.271 -1.769 1.695
O -2.521 1.406 0.025
C -0.430 1.128 -1.422
H -2.447 -0.127 -3.120
SMILES: CS(=O)(=O)C1=C[C@H]1c1ccc(Cl)cc1